**Conformers (calculated, gas phase, atoms numbered as in the SMILES, hydrogens last, from a machine-learned potential, ±0.004 eV)**

O=C/C=C/[C@H]1C[C@@H]1F

conformer: shape, energy above the lowest (eV)
- 1: O1-C2-C3-C4 180°; C3-C4-C5-C6 -8°, 0.000
- 2: O1-C2-C3-C4 2°; C3-C4-C5-C6 -1°, 0.090

O=C/C=C\[C@H]1C[C@H]1F

- 1: O1-C2-C3-C4 -2°; C3-C4-C5-C6 140°, 0.000
- 2: O1-C2-C3-C4 -180°; C3-C4-C5-C6 141°, 0.003
- 3: O1-C2-C3-C4 176°; C3-C4-C5-C6 -26°, 0.197

O=C1NC(=O)[C@H](C2CC2)[C@H]1C(F)(F)F

- 1: C4-C6-C7-C8 85°; C6-C10-C11-F12 61°, 0.000
- 2: C4-C6-C7-C8 -156°; C6-C10-C11-F12 -178°, 0.019

NCN[C@H](C[C@@H](O)Cl)Sc1nnncc1F

- 1: H17-N1-C2-N3 -71°; N1-C2-N3-C4 72°; C2-N3-C4-C5 -166°; N3-C4-C5-C6 62°; C4-C5-C6-O7 -63°; hydrogen bond N3-H···N11 2.20 Å; hydrogen bond O7-H···N3 1.91 Å, 0.000
- 2: H17-N1-C2-N3 -54°; N1-C2-N3-C4 175°; C2-N3-C4-C5 -165°; N3-C4-C5-C6 58°; C4-C5-C6-O7 -65°; hydrogen bond O7-H···N3 1.94 Å, 0.139
- 3: H17-N1-C2-N3 170°; N1-C2-N3-C4 174°; C2-N3-C4-C5 -174°; N3-C4-C5-C6 62°; C4-C5-C6-O7 61°; hydrogen bond N3-H···N11 2.28 Å, 0.175
- 4: H17-N1-C2-N3 -87°; N1-C2-N3-C4 85°; C2-N3-C4-C5 68°; N3-C4-C5-C6 60°; C4-C5-C6-O7 64°, 0.185
- 5: H17-N1-C2-N3 -164°; N1-C2-N3-C4 178°; C2-N3-C4-C5 71°; N3-C4-C5-C6 63°; C4-C5-C6-O7 -59°; hydrogen bond O7-H···N3 1.91 Å, 0.340